# Bond strengths, computed (gas phase, 298.15 K, ±1.8 kJ/mol)

## FC1CNCNC1

bond  radicals formed                     bond dissociation enthalpy (kJ/mol)
C-F   [F] (fluorine atom) + [CH]1CNCNC1   489
C-H   F[C]1CNCNC1 + [H] (hydrogen atom)   422
N-H   FC1C[N]CNC1 + [H] (hydrogen atom)   410
C-H   FC1CN[CH]NC1 + [H] (hydrogen atom)  396
C-H   FC1[CH]NCNC1 + [H] (hydrogen atom)  384

## CCC([SiH3])Br

bond  radicals formed                            bond dissociation enthalpy (kJ/mol)
C-H   [CH2]CC([SiH3])Br + [H] (hydrogen atom)    427
C-H   C[CH]C([SiH3])Br + [H] (hydrogen atom)     396
C-H   CC[C]([SiH3])Br + [H] (hydrogen atom)      392
Si-H  CCC([SiH2])Br + [H] (hydrogen atom)        389
C-C   [CH3] (methyl radical) + [CH2]C([SiH3])Br  364
C-C   [CH2]C (ethyl radical) + [SiH3][CH]Br      354
C-Si  CC[CH]Br + [SiH3]                          348
C-Br  CC[CH][SiH3] + [Br] (bromine atom)         285

## Cc1cc(Br)no1

bond  radicals formed                         bond dissociation enthalpy (kJ/mol)
C-H   Cc1[c]c(Br)no1 + [H] (hydrogen atom)    512
C-C   [CH3] (methyl radical) + Brc1c[c]on1    473
C-H   [CH2]c1cc(Br)no1 + [H] (hydrogen atom)  378
C-Br  Cc1c[c]no1 + [Br] (bromine atom)        348

## C=CCC1CC1CF

bond  radicals formed                        bond dissociation enthalpy (kJ/mol)
C-H   [CH]=CCC1CC1CF + [H] (hydrogen atom)   466
C-F   [CH2]C1CC1CC=C + [F] (fluorine atom)   461
C-H   C=CCC1[CH]C1CF + [H] (hydrogen atom)   456
C-H   C=CCC1C[C]1CF + [H] (hydrogen atom)    452
C-H   C=[C]CC1CC1CF + [H] (hydrogen atom)    451
C-H   C=CC[C]1CC1CF + [H] (hydrogen atom)    448
C-C   C=CCC1[CH]C1 + [CH2]F                  425
C-C   [CH]=C (vinyl radical) + [CH2]C1CC1CF  411
C-H   C=CCC1CC1[CH]F + [H] (hydrogen atom)   410
C-C   [CH2]C=C (allyl radical) + FCC1[CH]C1  354
C-H   C=C[CH]C1CC1CF + [H] (hydrogen atom)   352